Deprotonation enthalpies of ON=Cc1cc[nH]c1 (computed, gas phase, 298.15 K, from a machine-learned potential, ±1.9 kJ/mol)

ion formed	atom	deprotonation enthalpy (kJ/mol)
ON=Cc1cc[n-]c1	N	1458
[O-]N=Cc1cc[nH]c1	O	1514